Calculated reaction enthalpies from bond strengths (gas phase, 298.15 K, bond dissociation enthalpies in kJ/mol, machine-learned potential, ±3 kJ/mol):

O=C(O)N(c1ccc([N+](=O)[O-])cc1)C(F)(F)F + hydrogen chloride (Cl) -> O=C(O)Cl + O=[N+]([O-])c1ccc(NC(F)(F)F)cc1; broken C-N in O=C(O)N(c1ccc([N+](=O)[O-])cc1)C(F)(F)F 333.6, Cl-H in hydrogen chloride (Cl) 431.1; formed C-Cl in O=C(O)Cl 352.0, N-H in O=[N+]([O-])c1ccc(NC(F)(F)F)cc1 390.1; ΔH 764.7 - 742.1 = 22.6 kJ/mol